**Reaction energies, calculated (isolated molecules, 298.15 K, ±0.8 kcal/mol)**

{"reaction": "CC(=O)NCCc1cccc(C#N)c1 + chlorine, ClCl ⇌ CC(=O)NCCc1cc(Cl)cc(C#N)c1 + hydrogen chloride, Cl", "type": "chlorination of the aromatic ring", "reaction_enthalpy_kcal_per_mol": -28.3}
{"reaction": "COC(=O)Cc1ccncc1 + chlorine, ClCl ⇌ COC(=O)Cc1ccncc1Cl + hydrogen chloride, Cl", "type": "chlorination of the aromatic ring", "reaction_enthalpy_kcal_per_mol": -29.3}